Electron affinities of radicals (computed, gas phase, 298.15 K, machine-learned potential, ±3 kJ/mol)

radical	anion	electron affinity (kJ/mol)
[CH2]C(=O)c1cc(OC(C)=O)cc(C2CC2)c1	[CH2-]C(=O)c1cc(OC(C)=O)cc(C2CC2)c1	208
[CH2]C(=O)c1cc(C)cc(OC(C)=O)c1	[CH2-]C(=O)c1cc(C)cc(OC(C)=O)c1	214
[CH2]C(=O)Oc1cc(C)cc(S)c1	[CH2-]C(=O)Oc1cc(C)cc(S)c1	222
[CH2]C(=O)Oc1cc(C)cc(C(C)=O)c1	[CH2-]C(=O)Oc1cc(C)cc(C(C)=O)c1	232
[CH2]C(=O)Oc1cc(C(C)=O)cc(C2CC2)c1	[CH2-]C(=O)Oc1cc(C(C)=O)cc(C2CC2)c1	232
[CH2]S(=O)(=O)c1cc(C)cc(OC(C)=O)c1	[CH2-]S(=O)(=O)c1cc(C)cc(OC(C)=O)c1	238
[CH2]C(=O)Oc1cc(C)cc(S(C)(=O)=O)c1	[CH2-]C(=O)Oc1cc(C)cc(S(C)(=O)=O)c1	244
CC(=O)Oc1cc(C)cc([S])c1	CC(=O)Oc1cc(C)cc([S-])c1	249
[CH2]C(=O)Oc1cc(Cl)cc(C(F)(F)F)c1	[CH2-]C(=O)Oc1cc(Cl)cc(C(F)(F)F)c1	253
[CH2]C(=O)Oc1cc(C#N)cc([N+](=O)[O-])c1	[CH2-]C(=O)Oc1cc(C#N)cc([N+](=O)[O-])c1	284